Isomers, calculated (isolated molecules, 298.15 K, from a machine-learned potential, ±0.2 kcal/mol)

C14H19NO:

isomer: relative enthalpy (kcal/mol)
CC(=O)[C@@H]1CCC[C@H](Cc2ccccc2)N1: 0.0
CC(=O)[C@@H]1CCC[C@@H](Cc2ccccc2)N1: 1.3

C7H10S:

S/C=C\C=C/C1CC1: 0.0
S/C=C\C=C\C1CC1: 0.2
S/C=C/C=C/C1CC1: 0.3
S/C=C/C=C\C1CC1: 1.6

C5H11O2PS:

CP(C)[C@@H]1O[C@H]1[S@@](C)=O: 0.0
CP(C)[C@@H]1O[C@H]1[S@](C)=O: 0.7
CP(C)[C@@H]1O[C@@H]1[S@@](C)=O: 1.7
CP(C)[C@@H]1O[C@@H]1[S@](C)=O: 3.3

C19H26N2O2:

O=C(N[C@@H]1CNC[C@@H]2CCCC[C@H]21)[C@H]1OCCc2ccccc21: 0.0
O=C(N[C@@H]1CNC[C@@H]2CCCC[C@@H]21)[C@@H]1OCCc2ccccc21: 1.7
O=C(N[C@@H]1CNC[C@@H]2CCCC[C@@H]21)[C@H]1OCCc2ccccc21: 1.9
O=C(N[C@@H]1CNC[C@@H]2CCCC[C@H]21)[C@@H]1OCCc2ccccc21: 4.2